Computed conformers (isolated molecules, atoms numbered as in the SMILES, hydrogens last, ±0.1 kcal/mol):

CP(C)n1ccnc1:

conformer: shape; energy above the lowest (kcal/mol)
1: C1-P2-N4-C5 51°; 0.00
2: C1-P2-N4-C5 -130°; 0.62

C#C[C@H]1CC[C@@](NC(C)=O)(NC(=O)Nc2ccccc2)[C@@H](O)S1:

conformer: shape | energy above the lowest (kcal/mol)
1: C5-C6-N7-C8 -131°; C6-N7-C8-C9 -179°; C5-C6-N11-C12 -68°; C6-N11-C12-O13 6°; N11-C12-N14-C15 177°; C2 on C3 equatorial; N7 on C6 equatorial; N11 on C6 axial; O22 on C21 equatorial; hydrogen bond N7-H···O13 2.13 Å; hydrogen bond O22-H···O10 1.74 Å | 0.00
2: C5-C6-N7-C8 -63°; C6-N7-C8-C9 -169°; C5-C6-N11-C12 -176°; C6-N11-C12-O13 11°; N11-C12-N14-C15 10°; C2 on C3 equatorial; N7 on C6 equatorial; N11 on C6 axial; O22 on C21 equatorial; hydrogen bond N7-H···O13 2.17 Å; hydrogen bond O22-H···O13 1.81 Å | 1.24
3: C5-C6-N7-C8 -58°; C6-N7-C8-C9 164°; C5-C6-N11-C12 -64°; C6-N11-C12-O13 -15°; N11-C12-N14-C15 171°; C2 on C3 equatorial; N7 on C6 equatorial; N11 on C6 axial; O22 on C21 equatorial; hydrogen bond N7-H···O13 2.04 Å | 3.14
4: C5-C6-N7-C8 -169°; C6-N7-C8-C9 -165°; C5-C6-N11-C12 -67°; C6-N11-C12-O13 5°; N11-C12-N14-C15 -179°; hydrogen bond N11-H···O22 2.06 Å; hydrogen bond O22-H···O10 1.74 Å | 3.48